# Bonds broken and formed (computed, isolated molecules, 298.15 K, bond dissociation enthalpies in kcal/mol, ±0.5 kcal/mol)

O=CC(=O)[N+](=O)[O-] + hydrogen chloride (Cl) -> O=C(Cl)C(=O)[N+](=O)[O-] + hydrogen ([H][H]); broken C-H in O=CC(=O)[N+](=O)[O-] 81.1, Cl-H in hydrogen chloride (Cl) 103.0; formed C-Cl in O=C(Cl)C(=O)[N+](=O)[O-] 71.8, H-H in hydrogen ([H][H]) 104.1; ΔH 184.1 - 175.9 = 8.2 kcal/mol

C=CCOCN(C)C + bromine (BrBr) -> C=CBr + CN(C)COCBr; broken C-C in C=CCOCN(C)C 96.5, Br-Br in bromine (BrBr) 46.0; formed C-Br in C=CBr 79.8, C-Br in CN(C)COCBr 69.4; ΔH 142.5 - 149.2 = -6.7 kcal/mol